**Tautomers (calculated, isolated molecules, 298.15 K, machine-learned potential, ±4 kJ/mol)**

tautomer A: tautomer B | ΔH (A to B) (kJ/mol) | ΔG (A to B) (kJ/mol)
- CC=C1C=NC(B(O)O)=C(C#Cc2oc3c(c2C)NCC3)N1: CCc1cnc(B(O)O)c(C#Cc2oc3c(c2C)NCC3)n1 | -63 | -60